Computed reaction thermochemistry (isolated molecules, 298.15 K, from a machine-learned potential, ±3 kJ/mol):

reaction	type	ΔH (kJ/mol)	Gibbs energy of reaction (kJ/mol)
CCc1cocc1C(F)(F)F + chlorine, ClCl ⇌ CCc1c(C(F)(F)F)coc1Cl + hydrogen chloride, Cl	chlorination of the aromatic ring	-113	-111
CCc1cocc1C(F)(F)F + chlorine, ClCl ⇌ FC(F)(F)c1cocc1CCCl + hydrogen chloride, Cl	chlorination of a saturated carbon	-120	-117
CCc1cocc1C(F)(F)F + chlorine, ClCl ⇌ CC(Cl)c1cocc1C(F)(F)F + hydrogen chloride, Cl	chlorination of a saturated carbon	-117	-114
CCc1cocc1C(F)(F)F + methane, C ⇌ CCc1cocc1C + fluoroform, FC(F)F	exchange of groups with methane	22	13
CCc1cocc1C(F)(F)F + methane, C ⇌ ethane, CC + Cc1cocc1C(F)(F)F	exchange of groups with methane	8	4
CCc1cocc1C(F)(F)F + chlorine, ClCl ⇌ CCc1coc(Cl)c1C(F)(F)F + hydrogen chloride, Cl	chlorination of the aromatic ring	-102	-99
CCc1cocc1C(F)(F)F + nitric acid, O[N+](=O)[O-] ⇌ CCc1coc([N+](=O)[O-])c1C(F)(F)F + water, O	nitration of the aromatic ring with nitric acid	-81	-73
CCc1cocc1C(F)(F)F + nitric acid, O[N+](=O)[O-] ⇌ CCc1c(C(F)(F)F)coc1[N+](=O)[O-] + water, O	nitration of the aromatic ring with nitric acid	-104	-98
CCc1cocc1C(N)=O + chlorine, ClCl ⇌ NC(=O)c1cocc1CCCl + hydrogen chloride, Cl	chlorination of a saturated carbon	-125	-122
CCc1cocc1C(N)=O + nitric acid, O[N+](=O)[O-] ⇌ CCc1c(C(N)=O)coc1[N+](=O)[O-] + water, O	nitration of the aromatic ring with nitric acid	-106	-100
CCc1cocc1C(N)=O + chlorine, ClCl ⇌ CCc1c(C(N)=O)coc1Cl + hydrogen chloride, Cl	chlorination of the aromatic ring	-114	-112
CCc1cocc1C(N)=O + nitric acid, O[N+](=O)[O-] ⇌ CCc1coc([N+](=O)[O-])c1C(N)=O + water, O	nitration of the aromatic ring with nitric acid	-102	-94
CCc1cocc1C(N)=O + methane, C ⇌ ethane, CC + Cc1cocc1C(N)=O	exchange of groups with methane	11	6
CCc1cocc1C(N)=O + methane, C ⇌ CCc1cocc1C + formamide, NC=O	exchange of groups with methane	36	23
CCc1cocc1C(N)=O + chlorine, ClCl ⇌ CCc1coc(Cl)c1C(N)=O + hydrogen chloride, Cl	chlorination of the aromatic ring	-114	-113
CCc1cocc1C(N)=O + chlorine, ClCl ⇌ CC(Cl)c1cocc1C(N)=O + hydrogen chloride, Cl	chlorination of a saturated carbon	-128	-123
CCc1cocc1C1CC1 + hydrogen, [H][H] ⇌ CCCc1cocc1CC	opening of the three-membered ring with hydrogen	-149	-116
CCc1cocc1C1CC1 + methane, C ⇌ ethane, CC + Cc1cocc1C1CC1	exchange of groups with methane	10	6
CCc1cocc1C1CC1 + nitric acid, O[N+](=O)[O-] ⇌ CCc1c(C2CC2)coc1[N+](=O)[O-] + water, O	nitration of the aromatic ring with nitric acid	-115	-109
CCc1cocc1C1CC1 + chlorine, ClCl ⇌ CCc1cocc1C1(Cl)CC1 + hydrogen chloride, Cl	chlorination of a saturated carbon	-123	-119
CCc1cocc1C1CC1 + nitric acid, O[N+](=O)[O-] ⇌ CCc1coc([N+](=O)[O-])c1C1CC1 + water, O	nitration of the aromatic ring with nitric acid	-108	-101
CCc1cocc1C1CC1 + chlorine, ClCl ⇌ CCc1coc(Cl)c1C1CC1 + hydrogen chloride, Cl	chlorination of the aromatic ring	-115	-112
CCc1cocc1C1CC1 + chlorine, ClCl ⇌ CC(Cl)c1cocc1C1CC1 + hydrogen chloride, Cl	chlorination of a saturated carbon	-126	-123
CCc1cocc1C1CC1 + hydrogen, [H][H] ⇌ CCc1cocc1C(C)C	opening of the three-membered ring with hydrogen	-155	-121
CCc1cocc1C=O + nitric acid, O[N+](=O)[O-] ⇌ CCc1c(C=O)coc1[N+](=O)[O-] + water, O	nitration of the aromatic ring with nitric acid	-101	-97
CCc1cocc1C=O + methylamine, CN ⇌ CCc1cocc1C=NC + water, O	imine formation with methylamine	-21	-16
CCc1cocc1C=O + hydrogen, [H][H] ⇌ CCc1cocc1CO	hydrogenation of the C=O bond	-57	-22
CCc1cocc1C=O + chlorine, ClCl ⇌ CC(Cl)c1cocc1C=O + hydrogen chloride, Cl	chlorination of a saturated carbon	-126	-122
CCc1cocc1C=O + hydrogen peroxide, OO ⇌ CCc1cocc1C(=O)O + water, O	oxidation of the C(=O)-H group with hydrogen peroxide	-366	-360
CCc1cocc1C=O + chlorine, ClCl ⇌ CCc1coc(Cl)c1C=O + hydrogen chloride, Cl	chlorination of the aromatic ring	-111	-109
CCc1cocc1C=O + methanol, CO ⇌ CCc1cocc1C(O)OC	addition of methanol to the carbonyl group	-32	19
CCc1cocc1C=O + water, O ⇌ CCc1cocc1C(O)O	hydration of the carbonyl group	-12	34